# Electron affinities of radicals, calculated (gas phase, 298.15 K, ±2 kJ/mol)

radical: anion, electron affinity (kJ/mol)
[C]#Cc1ccc(C#C)o1: [C-]#Cc1ccc(C#C)o1, 313.4
[C]#Cc1ccc(C#N)o1: [C-]#Cc1ccc(C#N)o1, 360.6